**Computed geometry and vibrations of CN[C@@H]1CC[C@@H](/C=N\[C@H]2C[C@H](O)[C@H]2S(N)(=O)=O)C1, C11H21N3O3S (isolated molecules, Å, at the energy minimum)**

Vibrational wavenumbers, cm⁻¹: 2, 29, 37, 58, 67, 80, 104, 124, 134, 178, 198, 236, 249, 258, 289, 295, 314, 349, 361, 383, 392, 409, 441, 454, 471, 507, 527, 565, 608, 658, 710, 733, 740, 775, 781, 820, 854, 862, 876, 903, 918, 938, 951, 968, 980, 1000, 1015, 1020, 1024, 1072, 1080, 1093, 1118, 1118, 1130, 1134, 1150, 1165, 1171, 1182, 1197, 1216, 1222, 1231, 1258, 1259, 1271, 1283, 1302, 1304, 1329, 1330, 1340, 1350, 1368, 1387, 1389, 1407, 1429, 1436, 1461, 1477, 1481, 1490, 1496, 1510, 1516, 1529, 1600, 1705, 2963, 2973, 3032, 3040, 3059, 3061, 3064, 3075, 3087, 3094, 3104, 3112, 3116, 3127, 3135, 3143, 3147, 3476, 3524, 3613, 3832
Zero-point energy: 209.3 kcal/mol
Entropy at 298.15 K (vibrations below 60 cm^-1 counted as 60): 586.5 J/(mol K)
Rotational constants (GHz): 0.648, 0.219, 0.194

39
CN[C@@H]1CC[C@@H](/C=N\[C@H]2C[C@H](O)[C@H]2S(N)(=O)=O)C1
O 4.63 2.19 0.88
H 3.12 2.78 -0.28
C 1.88 0.45 -0.24
C -2.60 -2.10 -1.75
C -2.78 -1.70 -0.28
H 3.49 0.83 -1.77
H -3.40 -2.34 2.25
H -1.63 -0.65 -3.04
H -1.86 0.00 0.80
O -0.14 1.44 1.91
C -0.16 0.71 -1.41
C -0.81 -0.58 -1.04
H 2.63 0.59 1.81
H -0.77 1.35 -2.05
H -3.48 -1.82 -2.32
H -1.93 -3.28 2.56
O 1.61 2.84 3.00
H -2.50 -3.18 -1.84
C 3.34 0.66 -0.71
H -0.60 -2.02 -2.67
C 2.26 1.26 1.03
H 1.57 -0.57 -0.04
C -2.34 -2.44 2.00
H -0.16 -1.23 -0.46
C -2.08 -0.34 -0.20
H 1.40 4.22 0.87
N 0.97 1.20 -1.08
N 0.69 3.49 0.82
H 3.98 -0.15 -0.36
H -2.70 0.41 -0.69
H 4.92 1.42 1.38
N -2.10 -2.66 0.58
H -2.42 -3.59 0.33
C 3.43 1.87 0.24
H 0.53 3.16 -0.13
C -1.35 -1.35 -2.25
S 1.03 2.26 1.83
H -3.84 -1.60 -0.01
H -1.83 -1.54 2.33